Bond dissociation enthalpies (calculated, isolated molecules, 298.15 K, machine-learned potential, ±0.5 kcal/mol):

OC(C=Cc1ccccc1)C1CO1

| bond | radicals formed | bond dissociation enthalpy (kcal/mol) |
| --- | --- | --- |
| C-H | O[C](C=Cc1ccccc1)C1CO1 + hydrogen atom ([H]) | 73.5 |
| C-C | O[CH]C=Cc1ccccc1 + [CH]1CO1 | 75.2 |
| C-O | hydroxyl radical ([OH]) + [CH](C=Cc1ccccc1)C1CO1 | 75.9 |
| C-C | O[CH]C1CO1 + [CH]=Cc1ccccc1 | 95.0 |
| C-H | OC(C=[C]c1ccccc1)C1CO1 + hydrogen atom ([H]) | 104.1 |
| C-H | OC(C=Cc1ccccc1)[C]1CO1 + hydrogen atom ([H]) | 104.2 |
| C-H | OC(C=Cc1ccccc1)C1[CH]O1 + hydrogen atom ([H]) | 105.1 |
| O-H | [O]C(C=Cc1ccccc1)C1CO1 + hydrogen atom ([H]) | 108.4 |
| C-H | OC([C]=Cc1ccccc1)C1CO1 + hydrogen atom ([H]) | 110.0 |
| C-H | OC(C=Cc1[c]cccc1)C1CO1 + hydrogen atom ([H]) | 111.9 |
| C-H | OC(C=Cc1c[c]ccc1)C1CO1 + hydrogen atom ([H]) | 112.6 |
| C-H | OC(C=Cc1cc[c]cc1)C1CO1 + hydrogen atom ([H]) | 113.0 |
| C-C | [CH]=CC(O)C1CO1 + phenyl radical ([c]1ccccc1) | 117.5 |

OC(Cl)C=Cc1ccc(Cl)cc1

| bond | radicals formed | bond dissociation enthalpy (kcal/mol) |
| --- | --- | --- |
| C-Cl | O[CH]C=Cc1ccc(Cl)cc1 + chlorine atom ([Cl]) | 63.8 |
| C-O | hydroxyl radical ([OH]) + Cl[CH]C=Cc1ccc(Cl)cc1 | 77.4 |
| C-H | O[C](Cl)C=Cc1ccc(Cl)cc1 + hydrogen atom ([H]) | 78.4 |
| C-Cl | OC(Cl)C=Cc1cc[c]cc1 + chlorine atom ([Cl]) | 97.1 |
| C-C | O[CH]Cl + [CH]=Cc1ccc(Cl)cc1 | 97.9 |
| C-H | OC(Cl)C=[C]c1ccc(Cl)cc1 + hydrogen atom ([H]) | 103.5 |
| O-H | [O]C(Cl)C=Cc1ccc(Cl)cc1 + hydrogen atom ([H]) | 107.1 |
| C-H | OC(Cl)[C]=Cc1ccc(Cl)cc1 + hydrogen atom ([H]) | 111.1 |
| C-H | OC(Cl)C=Cc1[c]cc(Cl)cc1 + hydrogen atom ([H]) | 112.5 |
| C-H | OC(Cl)C=Cc1c[c]c(Cl)cc1 + hydrogen atom ([H]) | 114.5 |
| C-C | [CH]=CC(O)Cl + Clc1cc[c]cc1 | 117.7 |

OC(F)C=Cc1ccc(Cl)cc1

| bond | radicals formed | bond dissociation enthalpy (kcal/mol) |
| --- | --- | --- |
| C-H | O[C](F)C=Cc1ccc(Cl)cc1 + hydrogen atom ([H]) | 81.3 |
| C-O | hydroxyl radical ([OH]) + F[CH]C=Cc1ccc(Cl)cc1 | 83.7 |
| C-Cl | OC(F)C=Cc1cc[c]cc1 + chlorine atom ([Cl]) | 97.1 |
| C-F | O[CH]C=Cc1ccc(Cl)cc1 + fluorine atom ([F]) | 97.8 |
| C-C | O[CH]F + [CH]=Cc1ccc(Cl)cc1 | 101.5 |
| C-H | OC(F)C=[C]c1ccc(Cl)cc1 + hydrogen atom ([H]) | 104.5 |
| O-H | [O]C(F)C=Cc1ccc(Cl)cc1 + hydrogen atom ([H]) | 106.0 |
| C-H | OC(F)[C]=Cc1ccc(Cl)cc1 + hydrogen atom ([H]) | 111.1 |
| C-H | OC(F)C=Cc1[c]cc(Cl)cc1 + hydrogen atom ([H]) | 112.5 |
| C-H | OC(F)C=Cc1c[c]c(Cl)cc1 + hydrogen atom ([H]) | 114.6 |
| C-C | [CH]=CC(O)F + Clc1cc[c]cc1 | 117.7 |

OC(O)C=Cc1ccco1

| bond | radicals formed | bond dissociation enthalpy (kcal/mol) |
| --- | --- | --- |
| C-H | O[C](O)C=Cc1ccco1 + hydrogen atom ([H]) | 76.3 |
| C-O | hydroxyl radical ([OH]) + O[CH]C=Cc1ccco1 | 79.1 |
| C-C | O[CH]O + [CH]=Cc1ccco1 | 103.4 |
| C-H | OC(O)C=[C]c1ccco1 + hydrogen atom ([H]) | 105.4 |
| O-H | [O]C(O)C=Cc1ccco1 + hydrogen atom ([H]) | 106.9 |
| C-H | OC(O)[C]=Cc1ccco1 + hydrogen atom ([H]) | 113.3 |
| C-H | OC(O)C=Cc1cc[c]o1 + hydrogen atom ([H]) | 119.8 |
| C-H | OC(O)C=Cc1c[c]co1 + hydrogen atom ([H]) | 120.0 |
| C-H | OC(O)C=Cc1[c]cco1 + hydrogen atom ([H]) | 120.1 |
| C-C | [CH]=CC(O)O + [c]1ccco1 | 127.8 |

OC([SiH3])C=CBr

| bond | radicals formed | bond dissociation enthalpy (kcal/mol) |
| --- | --- | --- |
| C-Si | O[CH]C=CBr + [SiH3] | 62.8 |
| C-O | hydroxyl radical ([OH]) + [SiH3][CH]C=CBr | 74.5 |
| C-H | O[C]([SiH3])C=CBr + hydrogen atom ([H]) | 77.0 |
| C-Br | [CH]=CC(O)[SiH3] + bromine atom ([Br]) | 81.0 |
| C-C | O[CH][SiH3] + [CH]=CBr | 91.5 |
| Si-H | OC([SiH2])C=CBr + hydrogen atom ([H]) | 92.1 |
| O-H | [O]C([SiH3])C=CBr + hydrogen atom ([H]) | 95.8 |
| C-H | OC([SiH3])[C]=CBr + hydrogen atom ([H]) | 106.8 |
| C-H | OC([SiH3])C=[C]Br + hydrogen atom ([H]) | 108.8 |

OCC(O)C=CF

| bond | radicals formed | bond dissociation enthalpy (kcal/mol) |
| --- | --- | --- |
| C-C | [CH2]O + O[CH]C=CF | 69.3 |
| C-H | OC[C](O)C=CF + hydrogen atom ([H]) | 80.5 |
| C-O | OC[CH]C=CF + hydroxyl radical ([OH]) | 84.2 |
| C-H | O[CH]C(O)C=CF + hydrogen atom ([H]) | 95.7 |
| C-O | hydroxyl radical ([OH]) + [CH2]C(O)C=CF | 96.9 |
| C-C | O[CH]CO + [CH]=CF | 100.3 |
| O-H | [O]CC(O)C=CF + hydrogen atom ([H]) | 106.1 |
| O-H | [O]C(C=CF)CO + hydrogen atom ([H]) | 107.1 |
| C-H | OCC(O)[C]=CF + hydrogen atom ([H]) | 112.8 |
| C-H | OCC(O)C=[C]F + hydrogen atom ([H]) | 112.9 |
| C-F | [CH]=CC(O)CO + fluorine atom ([F]) | 123.6 |

OCCC(O)C=CC(F)(F)F

| bond | radicals formed | bond dissociation enthalpy (kcal/mol) |
| --- | --- | --- |
| C-C | [CH2]CO + O[CH]C=CC(F)(F)F | 73.9 |
| C-H | OCC[C](O)C=CC(F)(F)F + hydrogen atom ([H]) | 77.3 |
| C-O | OCC[CH]C=CC(F)(F)F + hydroxyl radical ([OH]) | 84.0 |
| C-C | [CH2]O + [CH2]C(O)C=CC(F)(F)F | 89.9 |
| C-H | O[CH]CC(O)C=CC(F)(F)F + hydrogen atom ([H]) | 95.7 |
| C-O | hydroxyl radical ([OH]) + [CH2]CC(O)C=CC(F)(F)F | 95.9 |
| C-C | O[CH]CCO + [CH]=CC(F)(F)F | 99.2 |
| C-H | OC[CH]C(O)C=CC(F)(F)F + hydrogen atom ([H]) | 101.6 |
| O-H | [O]CCC(O)C=CC(F)(F)F + hydrogen atom ([H]) | 106.2 |
| O-H | [O]C(C=CC(F)(F)F)CCO + hydrogen atom ([H]) | 108.1 |
| C-C | [CH]=CC(O)CCO + F[C](F)F | 111.5 |
| C-H | OCCC(O)[C]=CC(F)(F)F + hydrogen atom ([H]) | 111.9 |
| C-H | OCCC(O)C=[C]C(F)(F)F + hydrogen atom ([H]) | 115.7 |
| C-F | OCCC(O)C=C[C](F)F + fluorine atom ([F]) | 116.7 |

OCCC=CC(O)CF

| bond | radicals formed | bond dissociation enthalpy (kcal/mol) |
| --- | --- | --- |
| C-C | [CH2]O + [CH2]C=CC(O)CF | 72.7 |
| C-C | O[CH]C=CCCO + [CH2]F | 74.3 |
| C-H | OCCC=C[C](O)CF + hydrogen atom ([H]) | 81.8 |
| C-O | OCCC=C[CH]CF + hydroxyl radical ([OH]) | 82.2 |
| C-H | OC[CH]C=CC(O)CF + hydrogen atom ([H]) | 88.4 |
| C-O | hydroxyl radical ([OH]) + [CH2]CC=CC(O)CF | 95.1 |
| C-H | O[CH]CC=CC(O)CF + hydrogen atom ([H]) | 96.1 |
| C-C | [CH]=CCCO + O[CH]CF | 97.3 |
| C-H | OCCC=CC(O)[CH]F + hydrogen atom ([H]) | 101.6 |
| C-C | [CH2]CO + [CH]=CC(O)CF | 102.4 |
| O-H | [O]CCC=CC(O)CF + hydrogen atom ([H]) | 105.6 |
| C-H | OCC[C]=CC(O)CF + hydrogen atom ([H]) | 107.5 |
| O-H | [O]C(C=CCCO)CF + hydrogen atom ([H]) | 108.2 |
| C-H | OCCC=[C]C(O)CF + hydrogen atom ([H]) | 109.5 |
| C-F | [CH2]C(O)C=CCCO + fluorine atom ([F]) | 113.7 |